**Conformers of C1C[C@H]2S[C@H]3CC[C@H]3[C@H]2CO1 (computed, isolated molecules, atoms numbered as in the SMILES, hydrogens last, ±0.1 kcal/mol)**

{"conformer": "1", "shape": "S4 on C3 equatorial; C8 on C9 axial", "energy_above_the_lowest_kcal_per_mol": 0.00}
{"conformer": "2", "shape": "S4 on C3 axial; C8 on C9 equatorial", "energy_above_the_lowest_kcal_per_mol": 0.82}
{"conformer": "3", "shape": "differs in other angles", "energy_above_the_lowest_kcal_per_mol": 3.61}
{"conformer": "4", "shape": "differs in other angles", "energy_above_the_lowest_kcal_per_mol": 6.35}